Calculated enthalpies of homolysis (isolated molecules, 298.15 K, ±0.5 kcal/mol)

**CN(C)CC(=O)N(C)CC=O**

| bond | radicals formed | enthalpy of homolysis (kcal/mol) |
| --- | --- | --- |
| C-N | [CH3] (methyl radical) + C[N]CC(=O)N(C)CC=O | 79.7 |
| C-N | C[N]C + [CH2]C(=O)N(C)CC=O | 76.6 |
| C-C | [CH2]N(C)C + CN([C]=O)CC=O | 78.7 |
| C-N | CN(C)C[C]=O + C[N]CC=O | 90.8 |
| C-N | CN(C)CC(=O)[N]CC=O + [CH3] (methyl radical) | 93.0 |
| C-N | C[N]C(=O)CN(C)C + [CH2]C=O | 83.8 |
| C-C | [CH2]N(C)C(=O)CN(C)C + [CH]=O (formyl radical) | 76.4 |
| C-H | [CH2]N(C)CC(=O)N(C)CC=O + [H] (hydrogen atom) | 94.8 |
| C-H | CN(C)[CH]C(=O)N(C)CC=O + [H] (hydrogen atom) | 85.2 |
| C-H | [CH2]N(CC=O)C(=O)CN(C)C + [H] (hydrogen atom) | 94.6 |
| C-H | CN(C)CC(=O)N(C)[CH]C=O + [H] (hydrogen atom) | 82.6 |
| C-H | CN(C)CC(=O)N(C)C[C]=O + [H] (hydrogen atom) | 89.2 |

**CN(C)CC(=O)N(C)CCC(=O)O**

| bond | radicals formed | enthalpy of homolysis (kcal/mol) |
| --- | --- | --- |
| C-N | [CH3] (methyl radical) + C[N]CC(=O)N(C)CCC(=O)O | 79.5 |
| C-N | C[N]C + [CH2]C(=O)N(C)CCC(=O)O | 75.5 |
| C-C | [CH2]N(C)C + CN([C]=O)CCC(=O)O | 77.0 |
| C-N | CN(C)C[C]=O + C[N]CCC(=O)O | 89.9 |
| C-N | CN(C)CC(=O)[N]CCC(=O)O + [CH3] (methyl radical) | 91.1 |
| C-N | C[N]C(=O)CN(C)C + [CH2]CC(=O)O | 91.4 |
| C-C | [CH2]N(C)C(=O)CN(C)C + [CH2]C(=O)O | 79.7 |
| C-C | [CH2]CN(C)C(=O)CN(C)C + O=[C]O | 94.6 |
| C-O | CN(C)CC(=O)N(C)CC[C]=O + [OH] (hydroxyl radical) | 109.8 |
| C-H | [CH2]N(C)CC(=O)N(C)CCC(=O)O + [H] (hydrogen atom) | 93.9 |
| C-H | CN(C)[CH]C(=O)N(C)CCC(=O)O + [H] (hydrogen atom) | 83.6 |
| C-H | [CH2]N(CCC(=O)O)C(=O)CN(C)C + [H] (hydrogen atom) | 94.4 |
| C-H | CN(C)CC(=O)N(C)[CH]CC(=O)O + [H] (hydrogen atom) | 95.3 |
| C-H | CN(C)CC(=O)N(C)C[CH]C(=O)O + [H] (hydrogen atom) | 95.5 |
| O-H | CN(C)CC(=O)N(C)CCC([O])=O + [H] (hydrogen atom) | 109.8 |

**CN(C)CC(=O)N(C)CCN**

| bond | radicals formed | enthalpy of homolysis (kcal/mol) |
| --- | --- | --- |
| C-N | [CH3] (methyl radical) + C[N]CC(=O)N(C)CCN | 78.8 |
| C-N | C[N]C + [CH2]C(=O)N(C)CCN | 75.8 |
| C-C | [CH2]N(C)C + CN([C]=O)CCN | 76.4 |
| C-N | CN(C)C[C]=O + C[N]CCN | 88.5 |
| C-N | CN(C)CC(=O)[N]CCN + [CH3] (methyl radical) | 88.9 |
| C-N | C[N]C(=O)CN(C)C + [CH2]CN | 91.2 |
| C-C | [CH2]N(C)C(=O)CN(C)C + [CH2]N | 75.5 |
| C-N | [CH2]CN(C)C(=O)CN(C)C + [NH2] (amino radical) | 86.8 |
| C-H | [CH2]N(C)CC(=O)N(C)CCN + [H] (hydrogen atom) | 93.1 |
| C-H | CN(C)[CH]C(=O)N(C)CCN + [H] (hydrogen atom) | 84.1 |
| C-H | [CH2]N(CCN)C(=O)CN(C)C + [H] (hydrogen atom) | 92.0 |
| C-H | CN(C)CC(=O)N(C)[CH]CN + [H] (hydrogen atom) | 93.4 |
| C-H | CN(C)CC(=O)N(C)C[CH]N + [H] (hydrogen atom) | 89.6 |
| N-H | CN(C)CC(=O)N(C)CC[NH] + [H] (hydrogen atom) | 99.0 |

**CN(C)CC(=O)N(C)CCc1ccccc1**

| bond | radicals formed | enthalpy of homolysis (kcal/mol) |
| --- | --- | --- |
| C-N | [CH3] (methyl radical) + C[N]CC(=O)N(C)CCc1ccccc1 | 78.6 |
| C-N | C[N]C + [CH2]C(=O)N(C)CCc1ccccc1 | 76.0 |
| C-C | [CH2]N(C)C + CN([C]=O)CCc1ccccc1 | 77.1 |
| C-N | CN(C)C[C]=O + C[N]CCc1ccccc1 | 90.8 |
| C-N | CN(C)CC(=O)[N]CCc1ccccc1 + [CH3] (methyl radical) | 91.0 |
| C-N | C[N]C(=O)CN(C)C + [CH2]Cc1ccccc1 | 92.6 |
| C-C | [CH2]N(C)C(=O)CN(C)C + [CH2]c1ccccc1 (benzyl radical) | 71.8 |
| C-C | [CH2]CN(C)C(=O)CN(C)C + [c]1ccccc1 (phenyl radical) | 105.0 |
| C-H | [CH2]N(C)CC(=O)N(C)CCc1ccccc1 + [H] (hydrogen atom) | 92.2 |
| C-H | CN(C)[CH]C(=O)N(C)CCc1ccccc1 + [H] (hydrogen atom) | 84.2 |
| C-H | [CH2]N(CCc1ccccc1)C(=O)CN(C)C + [H] (hydrogen atom) | 92.9 |
| C-H | CN(C)CC(=O)N(C)[CH]Cc1ccccc1 + [H] (hydrogen atom) | 95.3 |
| C-H | CN(C)CC(=O)N(C)C[CH]c1ccccc1 + [H] (hydrogen atom) | 89.3 |
| C-H | CN(C)CC(=O)N(C)CCc1[c]cccc1 + [H] (hydrogen atom) | 112.5 |
| C-H | CN(C)CC(=O)N(C)CCc1c[c]ccc1 + [H] (hydrogen atom) | 112.5 |
| C-H | CN(C)CC(=O)N(C)CCc1cc[c]cc1 + [H] (hydrogen atom) | 112.8 |

**CN(C)CC(=O)N(C)CN(C)C**

| bond | radicals formed | enthalpy of homolysis (kcal/mol) |
| --- | --- | --- |
| C-N | [CH3] (methyl radical) + C[N]CC(=O)N(C)CN(C)C | 78.7 |
| C-N | C[N]C + [CH2]C(=O)N(C)CN(C)C | 75.5 |
| C-C | [CH2]N(C)C + CN(C)CN(C)[C]=O | 75.9 |
| C-N | CN(C)C[C]=O + C[N]CN(C)C | 89.5 |
| C-N | CN(C)C[N]C(=O)CN(C)C + [CH3] (methyl radical) | 88.8 |
| C-N | C[N]C(=O)CN(C)C + [CH2]N(C)C | 84.5 |
| C-N | [CH2]N(C)C(=O)CN(C)C + C[N]C | 74.4 |
| C-N | C[N]CN(C)C(=O)CN(C)C + [CH3] (methyl radical) | 78.4 |
| C-H | [CH2]N(C)CC(=O)N(C)CN(C)C + [H] (hydrogen atom) | 93.5 |
| C-H | CN(C)[CH]C(=O)N(C)CN(C)C + [H] (hydrogen atom) | 83.6 |
| C-H | [CH2]N(CN(C)C)C(=O)CN(C)C + [H] (hydrogen atom) | 92.5 |
| C-H | CN(C)[CH]N(C)C(=O)CN(C)C + [H] (hydrogen atom) | 91.1 |
| C-H | [CH2]N(C)CN(C)C(=O)CN(C)C + [H] (hydrogen atom) | 92.4 |

**CN(C)CC(=O)N(C)CS**

| bond | radicals formed | enthalpy of homolysis (kcal/mol) |
| --- | --- | --- |
| C-N | [CH3] (methyl radical) + C[N]CC(=O)N(C)CS | 79.6 |
| C-N | C[N]C + [CH2]C(=O)N(C)CS | 76.1 |
| C-C | [CH2]N(C)C + CN([C]=O)CS | 78.3 |
| C-N | CN(C)C[C]=O + C[N]CS | 91.0 |
| C-N | CN(C)CC(=O)[N]CS + [CH3] (methyl radical) | 91.3 |
| C-N | C[N]C(=O)CN(C)C + [CH2]S | 86.2 |
| C-S | [CH2]N(C)C(=O)CN(C)C + [SH] (sulfanyl radical) | 69.2 |
| C-H | [CH2]N(C)CC(=O)N(C)CS + [H] (hydrogen atom) | 93.1 |
| C-H | CN(C)[CH]C(=O)N(C)CS + [H] (hydrogen atom) | 83.7 |
| C-H | [CH2]N(CS)C(=O)CN(C)C + [H] (hydrogen atom) | 94.0 |
| C-H | CN(C)CC(=O)N(C)[CH]S + [H] (hydrogen atom) | 93.4 |
| S-H | CN(C)CC(=O)N(C)C[S] + [H] (hydrogen atom) | 84.9 |

**CN(C)CC(=O)N(C)CS(C)(=O)=O**

| bond | radicals formed | enthalpy of homolysis (kcal/mol) |
| --- | --- | --- |
| C-N | [CH3] (methyl radical) + C[N]CC(=O)N(C)CS(C)(=O)=O | 79.6 |
| C-N | C[N]C + [CH2]C(=O)N(C)CS(C)(=O)=O | 75.7 |
| C-C | [CH2]N(C)C + CN([C]=O)CS(C)(=O)=O | 78.7 |
| C-N | CN(C)C[C]=O + C[N]CS(C)(=O)=O | 91.0 |
| C-N | CN(C)CC(=O)[N]CS(C)(=O)=O + [CH3] (methyl radical) | 92.2 |
| C-N | C[N]C(=O)CN(C)C + [CH2]S(C)(=O)=O | 94.4 |
| C-S | [CH2]N(C)C(=O)CN(C)C + C[S](=O)=O | 65.6 |
| C-S | CN(C)CC(=O)N(C)C[S](=O)=O + [CH3] (methyl radical) | 70.4 |
| C-H | [CH2]N(C)CC(=O)N(C)CS(C)(=O)=O + [H] (hydrogen atom) | 95.7 |
| C-H | CN(C)[CH]C(=O)N(C)CS(C)(=O)=O + [H] (hydrogen atom) | 82.3 |
| C-H | [CH2]N(CS(C)(=O)=O)C(=O)CN(C)C + [H] (hydrogen atom) | 95.2 |
| C-H | CN(C)CC(=O)N(C)[CH]S(C)(=O)=O + [H] (hydrogen atom) | 97.1 |
| C-H | [CH2]S(=O)(=O)CN(C)C(=O)CN(C)C + [H] (hydrogen atom) | 104.0 |

**CN(C)CN(C)C(=O)CBr**

| bond | radicals formed | enthalpy of homolysis (kcal/mol) |
| --- | --- | --- |
| C-N | [CH3] (methyl radical) + C[N]CN(C)C(=O)CBr | 79.6 |
| C-N | C[N]C + [CH2]N(C)C(=O)CBr | 74.9 |
| C-N | [CH2]N(C)C + C[N]C(=O)CBr | 84.4 |
| C-N | CN(C)C[N]C(=O)CBr + [CH3] (methyl radical) | 88.8 |
| C-N | C[N]CN(C)C + O=[C]CBr | 90.8 |
| C-C | CN(C)CN(C)[C]=O + [CH2]Br | 82.7 |
| C-Br | [CH2]C(=O)N(C)CN(C)C + [Br] (bromine atom) | 65.5 |
| C-H | [CH2]N(C)CN(C)C(=O)CBr + [H] (hydrogen atom) | 94.5 |
| C-H | CN(C)[CH]N(C)C(=O)CBr + [H] (hydrogen atom) | 91.7 |
| C-H | [CH2]N(CN(C)C)C(=O)CBr + [H] (hydrogen atom) | 92.9 |
| C-H | CN(C)CN(C)C(=O)[CH]Br + [H] (hydrogen atom) | 95.3 |